# Geometry (calculated, gas phase, Å, at the energy minimum)

26
C9H10ClNO4S
O 0.6091 -0.2188 -0.0036
S -3.8710 -0.5991 0.3419
H 0.5026 -0.3875 2.0333
N 2.2459 3.5819 -0.2902
H 1.7021 1.2497 0.9547
Cl -2.6233 -4.5962 -0.3573
C -1.7798 -2.1034 0.5074
C -4.0023 -2.2624 -0.1330
H 2.6447 0.6679 -1.2919
C 1.8398 1.4003 -1.1955
O -1.3293 0.0335 1.2448
O 2.8744 4.8066 -0.5521
H 2.6670 5.3205 0.2311
H 1.1839 1.2504 -2.0559
O 0.5611 -2.8059 0.0975
C 1.0668 1.1312 0.0741
C -2.2253 -0.8454 0.7277
C 2.4199 2.7734 -1.2570
H 0.2176 1.8063 0.1706
C -2.8222 -2.9316 0.0146
H -4.9395 -2.6487 -0.4931
H 2.9924 3.0775 -2.1299
C -0.3473 -2.1723 0.9534
C -0.0504 -0.6446 1.1298
H 0.7227 -2.2046 -0.6362
H -0.2597 -2.6789 1.9147

Structure: O/N=C/CCO[C@H]1Oc2scc(Cl)c2[C@H]1O

26
C9H10ClNO4S
H -1.1556 2.5950 -0.1411
C -0.0622 -1.1406 0.0204
C -0.9384 0.7078 -1.1190
C -1.7260 1.9628 -0.8248
Cl 1.7145 -2.0806 4.5153
C -2.0703 2.7485 -2.0452
O -2.1399 3.2203 -4.1927
N -1.7114 2.3347 -3.1935
H -1.8189 2.8021 -4.9943
O -0.7264 0.0569 0.1335
O 1.3229 -0.9053 -0.3950
H -2.6315 3.6748 -1.9483
O -0.2858 -3.2039 1.3563
H -1.4923 0.0434 -1.7867
H 4.3325 -1.0626 3.3661
C 1.3708 -1.4774 1.8367
C 2.2273 -1.5386 2.9687
S 3.6731 -0.6253 1.0384
C -0.0203 -1.8150 1.4179
H -2.6462 1.6981 -0.2992
C 3.4946 -1.1180 2.6938
H 0.0168 0.9434 -1.5868
H -0.8007 -1.3751 2.0337
H -0.4939 -1.7863 -0.7460
H 0.5356 -3.6530 1.1421
C 2.0315 -1.0063 0.7496

Structure: O/N=C/CCO[C@H]1Oc2scc(Cl)c2[C@@H]1O

26
C9H10ClNO4S
N 3.3075 1.6655 1.0207
H 0.7708 1.0980 -1.9382
H -0.3347 2.4577 -1.6457
H 2.1570 0.3276 0.1142
C -0.5447 -4.0428 0.5135
C -0.6324 -2.0237 -0.8349
C -1.3564 0.0686 -0.9771
C 1.3643 2.3850 -0.3157
O -0.4767 0.8953 -0.3071
C -2.2336 -0.6472 0.1033
H 0.8940 2.9678 0.4781
C -1.4426 -3.1322 0.9902
H -0.3086 -5.0110 0.9181
O -0.6172 -0.9617 -1.6832
O -2.3811 0.1088 1.2704
O 3.4135 3.0551 1.1984
S 0.2607 -3.4774 -0.9150
H -3.2409 -0.8048 -0.2829
H 4.1888 3.1288 1.7586
H -1.9170 0.6093 -1.7399
H 1.9320 3.0947 -0.9202
H -1.5169 0.4756 1.4825
C 0.3114 1.7183 -1.1662
Cl -2.4134 -3.3952 2.3813
C 2.3031 1.3867 0.2864
C -1.4869 -1.9468 0.2105

Structure: O/N=C\CCO[C@H]1Oc2scc(Cl)c2[C@H]1O